Deprotonation enthalpies (computed, gas phase, 298.15 K, ±0.018 eV):

N#CC=CC(N)=O

| ion formed | atom | deprotonation enthalpy (eV) |
| --- | --- | --- |
| N#CC=CC([NH-])=O | N | 14.888 |

N#CC=CN

| ion formed | atom | deprotonation enthalpy (eV) |
| --- | --- | --- |
| N#CC=C[NH-] | N | 15.192 |